Calculated bond dissociation enthalpies (gas phase, 298.15 K, machine-learned potential, ±0.6 kcal/mol)

N#Cc1nc2ccc(CN)cc2[nH]1:

bond: radicals formed | bond dissociation enthalpy (kcal/mol)
C-C: [C]#N + NCc1ccc2n[c][nH]c2c1 | 133.1
C-C: N#Cc1nc2cc[c]cc2[nH]1 + [CH2]N | 96.4
C-N: [CH2]c1ccc2nc(C#N)[nH]c2c1 + [NH2] | 73.1
C-H: N#Cc1nc2[c]cc(CN)cc2[nH]1 + [H] | 114.9
C-H: N#Cc1nc2c[c]c(CN)cc2[nH]1 + [H] | 113.1
C-H: N#Cc1nc2ccc([CH]N)cc2[nH]1 + [H] | 79.4
N-H: N#Cc1nc2ccc(C[NH])cc2[nH]1 + [H] | 99.8
C-H: N#Cc1nc2ccc(CN)[c]c2[nH]1 + [H] | 114.5
N-H: N#CC1=Nc2ccc(CN)cc2[N]1 + [H] | 99.7

N#Cc1nc2ccc(F)cc2[nH]1:

C-C: [C]#N + Fc1ccc2n[c][nH]c2c1 | 132.7
C-F: N#Cc1nc2cc[c]cc2[nH]1 + [F] | 126.1
C-H: N#Cc1nc2[c]cc(F)cc2[nH]1 + [H] | 115.5
C-H: N#Cc1nc2c[c]c(F)cc2[nH]1 + [H] | 115.8
C-H: N#Cc1nc2ccc(F)[c]c2[nH]1 + [H] | 116.7
N-H: N#CC1=Nc2ccc(F)cc2[N]1 + [H] | 98.8

N#Cc1nc2ccc(N)cc2[nH]1:

C-C: [C]#N + Nc1ccc2n[c][nH]c2c1 | 133.8
C-N: N#Cc1nc2cc[c]cc2[nH]1 + [NH2] | 104.6
C-H: N#Cc1nc2[c]cc(N)cc2[nH]1 + [H] | 114.9
C-H: N#Cc1nc2c[c]c(N)cc2[nH]1 + [H] | 113.8
N-H: N#Cc1nc2ccc([NH])cc2[nH]1 + [H] | 90.0
C-H: N#Cc1nc2ccc(N)[c]c2[nH]1 + [H] | 114.8
N-H: N#CC1=Nc2ccc(N)cc2[N]1 + [H] | 90.2

N#Cc1nc2ccc(S)cc2[nH]1:

C-C: [C]#N + Sc1ccc2n[c][nH]c2c1 | 132.8
C-S: N#Cc1nc2cc[c]cc2[nH]1 + [SH] | 87.7
C-H: N#Cc1nc2[c]cc(S)cc2[nH]1 + [H] | 115.1
C-H: N#Cc1nc2c[c]c(S)cc2[nH]1 + [H] | 113.4
S-H: N#Cc1nc2ccc([S])cc2[nH]1 + [H] | 79.8
C-H: N#Cc1nc2ccc(S)[c]c2[nH]1 + [H] | 114.2
N-H: N#CC1=Nc2ccc(S)cc2[N]1 + [H] | 95.3

NC(=O)c1ccc2nc(Br)[nH]c2c1:

C-N: [NH2] + O=[C]c1ccc2nc(Br)[nH]c2c1 | 98.1
C-C: N[C]=O + Brc1nc2cc[c]cc2[nH]1 | 101.7
C-Br: NC(=O)c1ccc2n[c][nH]c2c1 + [Br] | 83.4
N-H: [NH]C(=O)c1ccc2nc(Br)[nH]c2c1 + [H] | 110.5
C-H: NC(=O)c1[c]cc2nc(Br)[nH]c2c1 + [H] | 111.2
C-H: NC(=O)c1c[c]c2nc(Br)[nH]c2c1 + [H] | 115.1
N-H: NC(=O)c1ccc2c(c1)[N]C(Br)=N2 + [H] | 99.4
C-H: NC(=O)c1[c]c2[nH]c(Br)nc2cc1 + [H] | 113.0

NC(=O)c1ccc2nc(C3CC3)[nH]c2c1:

C-N: [NH2] + O=[C]c1ccc2nc(C3CC3)[nH]c2c1 | 97.6
C-C: N[C]=O + [c]1ccc2nc(C3CC3)[nH]c2c1 | 102.3
C-C: NC(=O)c1ccc2n[c][nH]c2c1 + [CH]1CC1 | 120.4
N-H: [NH]C(=O)c1ccc2nc(C3CC3)[nH]c2c1 + [H] | 110.1
C-H: NC(=O)c1[c]cc2nc(C3CC3)[nH]c2c1 + [H] | 110.9
C-H: NC(=O)c1c[c]c2nc(C3CC3)[nH]c2c1 + [H] | 114.6
C-H: NC(=O)c1ccc2nc([C]3CC3)[nH]c2c1 + [H] | 100.8
C-H: NC(=O)c1ccc2nc(C3[CH]C3)[nH]c2c1 + [H] | 109.0
N-H: NC(=O)c1ccc2c(c1)[N]C(C1CC1)=N2 + [H] | 98.0
C-H: NC(=O)c1[c]c2[nH]c(C3CC3)nc2cc1 + [H] | 112.6

NC(=O)c1ccc2nc(CO)[nH]c2c1:

C-N: [NH2] + O=[C]c1ccc2nc(CO)[nH]c2c1 | 97.5
C-C: N[C]=O + OCc1nc2cc[c]cc2[nH]1 | 101.9
C-C: NC(=O)c1ccc2n[c][nH]c2c1 + [CH2]O | 106.0
C-O: [CH2]c1nc2ccc(C(N)=O)cc2[nH]1 + [OH] | 82.4
N-H: [NH]C(=O)c1ccc2nc(CO)[nH]c2c1 + [H] | 110.1
C-H: NC(=O)c1[c]cc2nc(CO)[nH]c2c1 + [H] | 110.9
C-H: NC(=O)c1c[c]c2nc(CO)[nH]c2c1 + [H] | 114.6
C-H: NC(=O)c1ccc2nc([CH]O)[nH]c2c1 + [H] | 84.0
O-H: NC(=O)c1ccc2nc(C[O])[nH]c2c1 + [H] | 105.1
N-H: NC(=O)c1ccc2c(c1)[N]C(CO)=N2 + [H] | 100.3
C-H: NC(=O)c1[c]c2[nH]c(CO)nc2cc1 + [H] | 112.5

NC(=O)c1ccc2nc(Cl)[nH]c2c1:

C-N: [NH2] + O=[C]c1ccc2nc(Cl)[nH]c2c1 | 98.1
C-C: N[C]=O + Clc1nc2cc[c]cc2[nH]1 | 101.7
C-Cl: NC(=O)c1ccc2n[c][nH]c2c1 + [Cl] | 98.7
N-H: [NH]C(=O)c1ccc2nc(Cl)[nH]c2c1 + [H] | 110.5
C-H: NC(=O)c1[c]cc2nc(Cl)[nH]c2c1 + [H] | 111.2
C-H: NC(=O)c1c[c]c2nc(Cl)[nH]c2c1 + [H] | 115.1
N-H: NC(=O)c1ccc2c(c1)[N]C(Cl)=N2 + [H] | 99.0
C-H: NC(=O)c1[c]c2[nH]c(Cl)nc2cc1 + [H] | 113.1